## Molecules in contact, calculated (gas phase, best geometry found, against the relaxed molecules far apart, ±0.1 kcal/mol)

| pair | interaction energy (kcal/mol) |
| --- | --- |
| [SH-] (hydrosulfide) with CS (methanethiol) | -12.9 |
| OCCC(Cl)Cl with OC=O | -9.0 |
| C/N=C/C(C)=O with CC(C)=O (acetone) | -5.6 |
| C=C[C@@H](O)CO with N (ammonia) | -8.2 |